Calculated effects of one substituent (gas phase, 298.15 K, ±3 kJ/mol)

Bond dissociation enthalpy

{"substituent": "tert-butyl", "molecule": "CC(C)(C)CNC(=O)c1cccc(C(N)=O)c1", "product": "CC(C)(C)C[NH] + NC(=O)c1cccc([C]=O)c1", "bond_dissociation_enthalpy_kj_per_mol": 406.7}
{"substituent": "methyl", "molecule": "CCNC(=O)c1cccc(C(N)=O)c1", "product": "CC[NH] + NC(=O)c1cccc([C]=O)c1", "bond_dissociation_enthalpy_kj_per_mol": 405.8}
{"substituent": "bromo", "molecule": "NC(=O)c1cccc(C(=O)NCBr)c1", "product": "NC(=O)c1cccc([C]=O)c1 + [NH]CBr", "bond_dissociation_enthalpy_kj_per_mol": 403.4}
{"substituent": "cyano", "molecule": "N#CCNC(=O)c1cccc(C(N)=O)c1", "product": "N#CC[NH] + NC(=O)c1cccc([C]=O)c1", "bond_dissociation_enthalpy_kj_per_mol": 404.1}
{"substituent": "hydroxymethyl", "molecule": "NC(=O)c1cccc(C(=O)NCCO)c1", "product": "NC(=O)c1cccc([C]=O)c1 + [NH]CCO", "bond_dissociation_enthalpy_kj_per_mol": 406.8}

{"substituent": "4-(trifluoromethyl)phenyl", "molecule": "CC#CC(O)(O)Cc1ccc(C(F)(F)F)cc1", "product": "CC#C[C](O)O + [CH2]c1ccc(C(F)(F)F)cc1", "bond_dissociation_enthalpy_kj_per_mol": 290.1}
{"substituent": "ethynyl", "molecule": "C#CCC(O)(O)C#CC", "product": "C#C[CH2] + CC#C[C](O)O", "bond_dissociation_enthalpy_kj_per_mol": 290.9}
{"substituent": "methylthio", "molecule": "CC#CC(O)(O)CSC", "product": "CC#C[C](O)O + [CH2]SC", "bond_dissociation_enthalpy_kj_per_mol": 313.2}
{"substituent": "fluoromethyl", "molecule": "CC#CC(O)(O)CCF", "product": "CC#C[C](O)O + [CH2]CF", "bond_dissociation_enthalpy_kj_per_mol": 343.6}
{"substituent": "carboxy", "molecule": "CC#CC(O)(O)CC(=O)O", "product": "CC#C[C](O)O + [CH2]C(=O)O", "bond_dissociation_enthalpy_kj_per_mol": 326.5}

Exchange of bromine for chlorine with Cl

{"substituent": "carboxymethyl", "molecule": "COCC(Br)CCC(=O)O", "product": "COCC(Cl)CCC(=O)O + Br", "reaction_enthalpy_kj_per_mol": 7.7}
{"substituent": "propynyl", "molecule": "CC#CCC(Br)COC", "product": "CC#CCC(Cl)COC + Br", "reaction_enthalpy_kj_per_mol": 8.5}
{"substituent": "H", "molecule": "COCC(C)Br", "product": "COCC(C)Cl + Br", "reaction_enthalpy_kj_per_mol": 7.9}
{"substituent": "4-aminophenyl", "molecule": "COCC(Br)Cc1ccc(N)cc1", "product": "COCC(Cl)Cc1ccc(N)cc1 + Br", "reaction_enthalpy_kj_per_mol": 8.3}
{"substituent": "dihydroxyboryl", "molecule": "COCC(Br)CB(O)O", "product": "COCC(Cl)CB(O)O + Br", "reaction_enthalpy_kj_per_mol": 13.7}